Deprotonation enthalpies (calculated, isolated molecules, 298.15 K, ±2 kJ/mol)

COCNc1cccc(C(C)C)c1:

ion formed: atom | deprotonation enthalpy (kJ/mol)
COC[N-]c1cccc(C(C)C)c1: N | 1508.6

NC(=O)c1cc(Cc2ccccc2)on1:

[NH-]C(=O)c1cc(Cc2ccccc2)on1: N | 1489.7

C#CCC(=O)CNC(C)=O:

C#C[CH-]C(=O)CNC(C)=O: C | 1413.0
C#CCC(=O)[CH-]NC(C)=O: C | 1456.0
C#CCC(=O)C[N-]C(C)=O: N | 1457.1
[C-]#CCC(=O)CNC(C)=O: C | 1509.4
C#CCC(=O)CNC([CH2-])=O: C | 1536.0

COC(=O)CNC(=O)c1cccc(C=O)c1:

COC(=O)C[N-]C(=O)c1cccc(C=O)c1: N | 1433.6
COC(=O)[CH-]NC(=O)c1cccc(C=O)c1: C | 1470.7